**Conformers, calculated (gas phase, atoms numbered as in the SMILES, hydrogens last, ±0.4 kJ/mol)**

**C[Si](C)(C)/C=C/OCS**

conformer	shape	relative energy (kJ/mol)
1	C1-Si2-C5-C6 -119°; C5-C6-O7-C8 0°; C6-O7-C8-S9 -75°; O7-C8-S9-H23 -77°	0.00
2	C1-Si2-C5-C6 -122°; C5-C6-O7-C8 -5°; C6-O7-C8-S9 -79°; O7-C8-S9-H23 74°	0.04
3	C1-Si2-C5-C6 -124°; C5-C6-O7-C8 170°; C6-O7-C8-S9 -70°; O7-C8-S9-H23 -65°	4.18
4	C1-Si2-C5-C6 176°; C5-C6-O7-C8 -2°; C6-O7-C8-S9 -81°; O7-C8-S9-H23 73°	5.77
5	C1-Si2-C5-C6 -64°; C5-C6-O7-C8 -1°; C6-O7-C8-S9 178°; O7-C8-S9-H23 73°	9.38

**C[Si](C)(C)CO/C=C/Br**

conformer	shape	relative energy (kJ/mol)
1	C1-Si2-C5-O6 -180°; Si2-C5-O6-C7 180°; C5-O6-C7-C8 0°	0.00
2	C1-Si2-C5-O6 -173°; Si2-C5-O6-C7 -90°; C5-O6-C7-C8 0°	7.82
3	C1-Si2-C5-O6 180°; Si2-C5-O6-C7 -179°; C5-O6-C7-C8 172°	8.77
4	C1-Si2-C5-O6 -175°; Si2-C5-O6-C7 -83°; C5-O6-C7-C8 160°	11.94